# Computed enthalpies of isomers of C9H13N3O4S (isolated molecules, 298.15 K, ±1.1 kJ/mol)

isomer,enthalpy above the lowest of these (kJ/mol)
CO/N=C(/SC)c1[nH]c(C)nc1OC(=O)OC,0.0
CO/N=C(\SC)c1[nH]c(C)nc1OC(=O)OC,6.7